# Calculated electron affinities of radicals (isolated molecules, 298.15 K, from a machine-learned potential, ±0.5 kcal/mol)

radical: anion | electron affinity (kcal/mol)
- [CH2]S(=O)(=O)C=CCC#N: [CH2-]S(=O)(=O)C=CCC#N | 61.5
- CS(=O)(=O)C=C[CH]C#N: CS(=O)(=O)C=C[CH-]C#N | 67.2
- [CH2]S(=O)(=O)C=CCl: [CH2-]S(=O)(=O)C=CCl | 60.4
- [CH2]S(=O)(=O)C=CF: [CH2-]S(=O)(=O)C=CF | 57.9
- [CH2]S(=O)(=O)C=CN: [CH2-]S(=O)(=O)C=CN | 48.1
- CS(=O)(=O)C=C[NH]: CS(=O)(=O)C=C[NH-] | 63.0
- [CH2]S(=O)(=O)C=CO: [CH2-]S(=O)(=O)C=CO | 57.0
- CS(=O)(=O)C=C[O]: CS(=O)(=O)C=C[O-] | 76.7
- [CH2]S(=O)(=O)C=CON=O: [CH2-]S(=O)(=O)C=CON=O | 58.2
- [CH2]S(=O)(=O)C=COO: [CH2-]S(=O)(=O)C=COO | 58.9
- CS(=O)(=O)C=CO[O]: CS(=O)(=O)C=CO[O-] | 66.0
- [CH2]S(=O)(=O)C=CS: [CH2-]S(=O)(=O)C=CS | 58.3
- CS(=O)(=O)C=C[S]: CS(=O)(=O)C=C[S-] | 74.9
- [CH2]S(=O)(=O)C=Cc1ccc(C#N)cc1: [CH2-]S(=O)(=O)C=Cc1ccc(C#N)cc1 | 64.3
- [CH2]S(=O)(=O)OC=CN: [CH2-]S(=O)(=O)OC=CN | 59.3
- CS(=O)(=O)OC=C[NH]: CS(=O)(=O)OC=C[NH-] | 42.9
- [CH2]S(=O)C=CC(=O)O: [CH2-]S(=O)C=CC(=O)O | 63.2
- CS(=O)C=CC([O])=O: CS(=O)C=CC(=O)[O-] | 92.3
- [CH2]S(=O)C=CC1CC1: [CH2-]S(=O)C=CC1CC1 | 41.1